Computed geometry (isolated molecules, Å, at the energy minimum)

42
C14H19N3O4S2
H 1.032 -2.412 -3.553
H -1.746 -3.375 -1.982
C -1.388 4.786 2.643
H 1.067 -3.411 0.559
C 1.492 -2.642 -2.593
H 3.211 -1.428 -2.076
H -1.041 -1.750 -2.157
C -1.055 0.077 2.389
H -1.064 5.822 2.717
H -0.849 -0.388 -0.049
H 2.388 1.809 -3.066
O 0.436 4.061 4.329
H 2.339 1.298 -1.365
C 2.588 0.982 -2.388
H -1.743 4.562 1.642
H -2.142 4.568 3.394
C -0.880 -2.514 -0.099
O -1.492 1.764 3.772
C -1.364 -1.204 0.463
H 3.648 0.742 -2.434
H -2.511 -0.024 4.080
C 0.478 -3.240 -1.630
H -1.345 -3.332 0.451
O 0.964 3.942 1.898
C 2.127 -1.354 -2.044
N 0.410 0.094 -2.773
N 1.806 -0.172 -2.806
H 0.495 -4.328 -1.669
H 0.197 0.655 -3.589
C -0.973 -2.698 -1.628
C -1.790 0.475 3.460
N -3.954 -0.899 0.104
H 0.195 0.661 -1.952
H 0.467 1.249 1.189
H 2.292 -3.360 -2.770
C -0.571 2.174 2.865
C -2.816 -1.032 0.261
C 0.656 -2.726 -0.177
C -0.254 1.191 1.986
S 1.700 -1.253 -0.234
S 0.039 3.807 2.981
O -1.054 -1.176 1.852
SMILES: CN(N)[C@@H]1C[C@@H]2C[C@H]([C@@H](C#N)Oc3coc(S(C)(=O)=O)c3)[C@@H]2S1

31
C16H13NO
C 1.321 -1.985 -3.946
H -1.242 2.281 0.542
C -1.016 -0.475 0.838
O -1.257 -1.597 1.256
H 1.618 -1.719 -4.950
C -0.582 0.624 1.758
H -0.416 -0.723 -3.965
C -0.002 0.256 2.971
H 0.593 3.340 4.249
H 2.967 -3.327 -3.641
C -1.448 -1.133 -1.484
H -0.679 0.709 -0.778
C 0.175 -1.424 -3.389
C -0.513 4.340 2.038
H 0.882 0.943 4.798
C 1.686 -3.229 -1.918
H 0.229 -2.932 -0.362
H -2.056 -1.888 -0.990
N -1.130 -0.136 -0.474
C -0.662 5.507 1.768
C -0.223 -1.759 -2.098
C 0.426 1.231 3.862
H -2.050 -0.655 -2.257
C -0.752 1.972 1.455
C 0.266 2.577 3.558
C 2.078 -2.888 -3.210
H -0.794 6.534 1.533
H 2.269 -3.936 -1.346
C 0.542 -2.670 -1.364
C -0.330 2.956 2.353
H 0.100 -0.796 3.194
SMILES: C#Cc1cccc(C(=O)NCc2ccccc2)c1

27
C9H13BN2O2
C 2.319 0.948 -0.801
H 1.459 2.758 -0.223
C -2.372 -1.265 0.149
O 3.872 -0.962 -1.365
H -0.463 3.422 0.224
H -3.034 -1.173 -0.703
H -1.415 2.137 0.982
B 2.585 -0.533 -1.128
C -0.718 0.287 -0.965
H 2.038 -2.367 -1.353
O 1.631 -1.516 -1.174
C 1.242 1.736 -0.516
N -0.097 1.520 -0.543
C -0.820 -1.564 2.343
C -1.163 -0.582 0.186
H 4.515 -0.255 -1.325
H -1.588 0.536 -1.577
H -0.017 -0.267 -1.582
C -2.731 -2.070 1.224
C -0.996 2.494 0.038
N -1.980 -2.228 2.315
H -0.218 -1.702 3.233
H 3.231 1.534 -0.724
H 0.582 -0.237 1.401
H -1.820 2.695 -0.648
H -3.671 -2.607 1.212
C -0.372 -0.741 1.320
SMILES: CN(/C=C\B(O)O)Cc1ccncc1

36
C13H16F2N4S
C -0.205 -2.322 0.507
C 2.774 -3.878 1.781
C -1.066 0.868 -0.259
H -2.228 -0.507 0.916
H -0.932 2.902 0.412
H 3.540 -3.706 2.523
C 0.166 -1.413 1.462
C -0.341 2.213 -0.200
F -0.215 4.544 -3.090
H -2.008 1.063 1.663
C -1.501 0.290 1.082
H 0.245 0.451 2.159
C 0.778 -3.366 0.546
H 1.700 -1.414 2.920
H -2.389 2.996 -2.411
S 1.303 2.241 0.571
C 1.725 -3.025 1.544
H 1.826 1.251 -0.167
N 1.345 -1.816 2.072
N -0.432 -0.255 1.905
H 3.564 -5.752 1.070
H 0.478 2.231 -2.183
H -1.053 -2.268 -0.151
C -0.361 2.692 -1.657
H -0.412 0.148 -0.763
H -2.694 0.309 -1.606
C -2.250 1.201 -1.168
C -0.178 4.179 -1.781
H -1.532 1.675 -3.178
N 1.880 -5.294 0.022
F -1.200 4.836 -1.159
C 2.783 -5.013 0.968
N 0.860 -4.466 -0.199
H -3.024 1.692 -0.573
C -1.700 2.175 -2.227
H 0.756 4.540 -1.352
SMILES: FC(F)[C@@H]1CC[C@H](CNc2cc3nnccc3[nH]2)[C@H]1S

24
C10H10FNO2
C -0.413 -0.619 -1.157
H 1.448 0.019 3.434
H 3.578 0.087 2.098
H 0.247 -1.468 -1.051
H -0.056 0.949 1.894
C -1.418 1.384 -0.284
C 3.256 -0.791 2.656
N -2.708 0.800 -3.725
C -2.128 1.560 -1.463
H -2.797 2.394 -1.606
H -1.017 -1.164 -3.153
H -1.537 2.101 0.518
H 3.755 -0.814 3.624
F 3.672 -1.911 1.946
C -1.114 -0.461 -2.340
H 1.295 -1.563 0.793
C 1.044 -0.776 1.495
C 1.750 -0.826 2.812
O -2.555 -0.043 -4.596
O -3.439 1.776 -3.820
C -0.552 0.300 -0.109
H 1.487 -1.741 3.346
C -1.962 0.630 -2.475
C 0.166 0.177 1.164
SMILES: O=[N+]([O-])c1ccc(/C=C/CCF)cc1